## Bonds broken and formed, computed (isolated molecules, 298.15 K, bond dissociation enthalpies in kJ/mol, ±2 kJ/mol)

FCN=CCC(F)(F)F + Cl -> FCN=CCl + CC(F)(F)F: ΔH 18.5 kJ/mol
  broken: C-C in FCN=CCC(F)(F)F 395.1, Cl-H in Cl 431.1
  formed: C-Cl in FCN=CCl 363.7, C-H in CC(F)(F)F 444.0

FCN=CCCc1ccccc1 + OO -> ON=CCCc1ccccc1 + OCF: ΔH -139.6 kJ/mol
  broken: N-C in FCN=CCCc1ccccc1 339.8, O-O in OO 209.5
  formed: N-O in ON=CCCc1ccccc1 257.4, C-O in OCF 431.5

N#CCC=NCCl + C -> CCCl + N#CCC=N: ΔH -9.9 kJ/mol
  broken: C-N in N#CCC=NCCl 309.1, C-H in C 438.0
  formed: C-C in CCCl 373.0, N-H in N#CCC=N 384.0

N#CCC=NCN + O -> N#CCC(O)=NCN + [H][H]: ΔH 16.1 kJ/mol
  broken: C-H in N#CCC=NCN 412.1, O-H in O 496.4
  formed: C-O in N#CCC(O)=NCN 457.0, H-H in [H][H] 435.4